Tautomeric equilibria (calculated, gas phase, 298.15 K, ±0.6 kcal/mol):

| tautomer A | tautomer B | ΔH (A to B) (kcal/mol) | ΔG (A to B) (kcal/mol) |
| --- | --- | --- | --- |
| O=C1OCC(C2CO2)C1CF | OC1=C(CF)C(C2CO2)CO1 | 21.5 | 21.4 |
| O=C1OCC(C2CO2)C1c1ccccc1 | OC1=C(c2ccccc2)C(C2CO2)CO1 | 18.6 | 18.5 |